**Bond lengths and angles (computed, gas phase, atoms numbered as in the SMILES, hydrogens last)**

**C[P@@](CC(C)(C)C)c1ccccc1F**

bond,length (Å)
C1-P2,1.839
P2-C3,1.851
C3-C4,1.537
C4-C5,1.528
C4-C6,1.527
C4-C7,1.527
P2-C8,1.835
C8:C9,1.400
C9:C10,1.390
C10:C11,1.390
C11:C12,1.390
C12:C13,1.383
C13-F14,1.349
C13:C8,1.392

angle,value (degrees)
C1-P2-C3,98.5
C1-P2-C8,100.8
C3-P2-C8,103.7
P2-C3-C4,116.8
C3-C4-C5,107.7
C3-C4-C6,110.7
C3-C4-C7,110.9
C5-C4-C6,109.0
C5-C4-C7,109.0
C6-C4-C7,109.5
P2-C8-C9,117.2
P2-C8-C13,126.8
C9-C8-C13,116.0
C8-C9-C10,122.0

**NCc1cc([SiH3])n[nH]1**

bond,length (Å)
N1-C2,1.463
C2-C3,1.493
C3:C4,1.378
C4:C5,1.417
C5-Si6,1.856
C5:N7,1.340
N7:N8,1.341
N8:C3,1.351

angle,value (degrees)
N1-C2-C3,109.6
C2-C3-C4,133.2
C2-C3-N8,121.0
C4-C3-N8,105.8
C3-C4-C5,105.4
C4-C5-Si6,129.2
C4-C5-N7,110.4
Si6-C5-N7,120.4
C5-N7-N8,104.8
N7-N8-C3,113.6

**NS(=O)(=O)CSc1ccccc1CNc1ccncc1**

bond,length (Å)
N1-S2,1.628
S2=O3,1.427
S2=O4,1.433
S2-C5,1.782
C5-S6,1.796
S6-C7,1.778
C7:C8,1.395
C8:C9,1.388
C9:C10,1.391
C10:C11,1.388
C11:C12,1.395
C12-C13,1.504
C13-N14,1.452
N14-C15,1.368
C15:C16,1.406
C16:C17,1.383
C17:N18,1.340
N18:C19,1.335
C19:C20,1.389
C12:C7,1.401
C20:C15,1.400

angle,value (degrees)
N1-S2-O3,107.8
N1-S2-O4,109.4
N1-S2-C5,103.2
O3-S2-O4,120.9
O3-S2-C5,106.5
O4-S2-C5,107.6
S2-C5-S6,114.6
C5-S6-C7,102.1
S6-C7-C8,119.9
S6-C7-C12,119.9
C8-C7-C12,120.1
C7-C8-C9,120.5
C8-C9-C10,119.8
C9-C10-C11,119.7